## Computed vibrations (isolated molecules, harmonic)

### N#CC/C(O)=C/F, C4H4FNO

Vibrational wavenumbers, cm⁻¹: 87, 127, 251, 258, 355, 359, 446, 489, 556, 670, 758, 913, 963, 977, 1128, 1184, 1234, 1321, 1350, 1433, 1476, 1771, 2309, 3061, 3102, 3272, 3804
Zero-point energy: 48.1 kcal/mol
Entropy at 298.15 K (vibrations below 60 cm^-1 counted as 60): 347.7 J/(mol K)
Rotational constants (GHz): 4.838, 1.723, 1.281

### N#CC/C(O)=C\F, C4H4FNO

Vibrational wavenumbers, cm⁻¹: 49, 144, 237, 264, 337, 354, 385, 437, 576, 625, 781, 871, 942, 966, 1151, 1202, 1251, 1311, 1334, 1437, 1466, 1763, 2305, 3073, 3142, 3222, 3832
Zero-point energy: 47.8 kcal/mol
Entropy at 298.15 K (vibrations below 60 cm^-1 counted as 60): 352.4 J/(mol K)
Rotational constants (GHz): 4.197, 1.789, 1.390

### N#CC/C(O)=C\S, C4H5NOS

Vibrational wavenumbers, cm⁻¹: 36, 143, 203, 211, 233, 356, 389, 418, 449, 463, 622, 797, 828, 929, 943, 957, 981, 1194, 1222, 1269, 1328, 1420, 1463, 1699, 2304, 2681, 3071, 3137, 3157, 3821
Zero-point energy: 52.5 kcal/mol
Entropy at 298.15 K (vibrations below 60 cm^-1 counted as 60): 368.3 J/(mol K)
Rotational constants (GHz): 3.263, 1.373, 1.055